## Vibrations of O=C(/C=C(\O)B(O)O)CCl, C4H6BClO4 (calculated, gas phase, harmonic)

Harmonic vibrations (cm^-1): 12, 53, 89, 121, 127, 186, 274, 316, 413, 437, 451, 491, 562, 588, 632, 636, 734, 804, 840, 850, 904, 928, 955, 1019, 1050, 1144, 1177, 1237, 1289, 1370, 1395, 1432, 1460, 1484, 1650, 1676, 3088, 3165, 3244, 3304, 3835, 3860
Zero-point energy: 3.055 eV
Entropy at 298.15 K (vibrations below 60 cm^-1 counted as 60): 429.0 J/(mol K)
Rotational constants (GHz): 1.918, 0.569, 0.444